## Geometry, calculated (gas phase, Å, at the energy minimum)

### CCOc1cc2c(o1)NC[C@H]2C(=O)O, C9H11NO4

Rotational constants (GHz): 1.398, 0.368, 0.302

25
CCOc1cc2c(o1)NC[C@H]2C(=O)O
C -0.5973 1.0344 4.5083
C -0.6946 -0.9523 -3.0828
C -0.0235 0.6836 3.1606
O -1.8002 -0.1640 0.2225
C 0.6168 -0.8905 -2.2514
O -1.1160 0.4224 2.2804
H 0.6075 -0.2071 3.2132
O 2.8062 -0.0343 -2.1698
H -0.7444 -0.0570 -3.7022
H 3.4304 0.5347 -2.6374
H -1.1989 0.2131 4.8909
C 1.6758 -0.0403 -2.9062
H -1.2231 1.9213 4.4376
H 1.0501 -1.8849 -2.1046
H -0.7341 -1.8289 -3.7225
C 0.4649 -0.0339 0.4148
H -2.6313 -0.4882 -2.4410
O 1.5701 0.5698 -3.9368
C -1.2290 -0.4119 -0.9791
H 0.5717 1.5033 2.7512
H 1.4364 0.1244 0.8445
C 0.1082 -0.3394 -0.9510
H 0.2093 1.2324 5.2121
N -1.8201 -0.9864 -2.1008
C -0.7348 0.0796 1.0497

### CCOc1cc2cncc(F)c2c(CN(C)CC(N)=O)n1, C14H17FN4O2

Rotational constants (GHz): 0.315, 0.265, 0.175

38
CCOc1cc2cncc(F)c2c(CN(C)CC(N)=O)n1
H -2.6720 0.5825 3.7866
C -1.6349 0.6540 1.8857
C 2.5995 2.6074 0.9674
C -2.7195 0.3017 2.7408
N 0.4472 1.2916 0.1646
C -0.5603 -1.6896 -3.2127
H -0.3754 -2.7605 -3.2801
O 2.3074 -3.6032 -1.0645
C -3.8586 -0.6968 1.0317
N -3.7820 -0.3469 2.3448
H 4.4901 3.5963 1.0494
C -0.4970 0.2083 -1.7509
H -1.6078 -1.5035 -3.4419
H 3.2614 4.3074 2.1018
H -1.4238 0.4406 -2.2707
N 0.0800 -3.6142 -0.6286
C -0.5919 0.6241 -0.3069
H 0.3113 0.7895 -2.2114
H 1.8169 -1.4073 -2.2775
H 4.0378 2.7853 2.5524
H 2.9794 1.6640 0.5763
H -0.7714 -3.0825 -0.6632
F -3.0556 -0.7709 -1.1420
C 0.4811 1.6558 1.4572
H 2.2004 3.1797 0.1310
H -0.4367 1.6555 3.3910
H 0.1014 -4.5586 -0.2935
H 0.0644 -1.1846 -3.9625
C -2.8740 -0.4049 0.1354
O 1.5459 2.3396 1.9039
C 1.0874 -1.5885 -1.4789
H 1.3909 -0.9858 -0.6217
H -4.7462 -1.2200 0.7067
C 3.6603 3.3712 1.7172
C -1.6955 0.2797 0.5197
N -0.2702 -1.2306 -1.8612
C -0.5187 1.3551 2.3571
C 1.2288 -3.0411 -1.0526

### CCOc1cc2cnccc2nc1CO, C11H12N2O2

Rotational constants (GHz): 0.927, 0.417, 0.289

27
CCOc1cc2cnccc2nc1CO
C -0.5056 -0.2977 2.8263
C -2.5672 -0.2810 -0.7822
H -1.1045 -0.5319 4.8636
C 2.8936 0.6502 -3.1618
C 0.9840 0.0863 0.4771
C -1.5626 -0.5228 3.8761
H 3.6386 0.4813 0.0059
C 0.8660 0.2742 -1.9482
H -2.7952 -1.2398 -0.3077
H 0.2438 -1.0931 2.8413
C 1.6326 0.2775 -0.7694
C -1.0749 -0.0840 -0.7718
H -2.3061 0.2706 3.8455
H -3.0246 0.4938 -0.1600
N 3.6496 0.6558 -2.0342
N -0.4893 0.0913 -1.9243
H 3.4352 0.8023 -4.0849
C 3.0275 0.4754 -0.8909
H 0.9686 0.4685 -4.0924
H -2.0624 -1.4755 3.7164
H -2.3335 -0.0894 -2.6643
H 0.0028 0.6588 2.9728
C 1.5333 0.4670 -3.1717
H 1.5664 0.0879 1.3868
O -3.0903 -0.2396 -2.0807
O -1.1553 -0.2911 1.5577
C -0.3706 -0.0951 0.4750

### CCOc1cc2onc(Br)c2c(OC)c1C(C)C, C13H16BrNO3

Rotational constants (GHz): 0.622, 0.193, 0.155

34
CCOc1cc2onc(Br)c2c(OC)c1C(C)C
C -1.4283 0.7252 0.6975
H -0.5305 2.5391 1.4765
C 1.9152 -0.5198 -0.7859
C 0.6983 0.1278 -0.6268
H -0.9139 2.6176 -0.2467
Br 2.0906 -3.0425 3.9012
O -0.3649 -0.9692 2.7272
H -2.6062 -0.7913 -0.3219
C 1.5781 -1.4861 1.4336
H -2.2056 2.7215 0.9526
H 0.6740 2.2178 -4.5960
C 0.9322 1.1177 -2.7803
C -0.1100 -0.0056 0.5441
H -0.6768 -3.0141 2.5096
C 0.3466 -0.8206 1.5675
H 1.0843 0.1489 -3.2626
H -0.0129 3.0047 -3.1703
H 2.5268 -0.4189 -1.6662
H -1.9992 -1.9707 1.9266
H 1.9103 1.5414 -2.5400
O 0.1851 0.9391 -1.5823
C 2.4034 -2.3623 2.1998
H -3.4326 0.7526 -0.1011
H -0.8334 1.6171 -3.8948
N 3.5028 -2.6897 1.5829
C -1.2364 -2.0967 2.6977
C 0.1389 2.0472 -3.6637
C 2.3170 -1.3183 0.2777
C -1.2539 2.2449 0.7165
H -1.8019 0.4419 1.6810
H -2.1838 0.5875 -1.3382
C -2.4723 0.2908 -0.3326
H -1.7053 -2.1513 3.6751
O 3.4647 -2.0258 0.3422

### CCOc1cc[nH]c1CO[C@H]1[C@@H]2CC[C@](O)(F)[C@H](S(C)(=O)=O)[C@H]21, C15H22FNO5S

Rotational constants (GHz): 0.470, 0.135, 0.117

45
CCOc1cc[nH]c1CO[C@H]1[C@@H]2CC[C@](O)(F)[C@H](S(C)(=O)=O)[C@H]21
H -0.7099 3.7375 -2.1992
C 3.0883 -3.8058 -2.1130
C 2.3381 -1.9330 1.5596
H -1.4553 4.8676 -0.2218
N 1.0584 -1.5914 1.2732
F -2.5943 3.7011 1.7143
C -0.6550 1.8082 -1.2222
H 3.2769 -4.6194 -1.4063
C -0.4872 1.3124 0.1963
H 0.4172 -1.1099 1.8882
H -3.7430 0.7473 3.0462
H 1.1100 0.4239 -0.9715
O -3.2607 2.9215 -0.2770
H -3.4540 3.7944 -0.6322
C -2.1707 3.0281 0.5694
C 2.8767 -2.5827 0.4645
H 2.7448 -3.5116 -4.2092
H 0.3462 1.8000 0.6932
C -0.3359 3.2794 -1.2842
H 3.9206 -3.0991 -2.0456
C 0.0270 0.5025 -0.9732
H -2.8051 1.0677 4.5289
H -0.3060 4.0138 0.7812
H -3.3077 2.4356 3.4847
H -1.6556 1.5865 -1.5751
H 3.8746 -2.9765 0.3948
H 0.7340 3.4769 -1.2274
H -1.3269 -1.5910 0.1971
H -2.5822 0.8930 0.6068
C -3.0055 1.3957 3.5112
C -1.7763 1.5539 0.9263
H 3.8471 -4.8418 -3.8283
S -1.4726 1.2092 2.6626
H 2.1069 -5.0313 -3.5746
H -0.9053 -2.5663 -1.2295
O -0.6406 -0.5911 -1.4788
O 1.8793 -3.1486 -1.7686
C -1.0311 3.8816 -0.0212
O -0.5258 2.1605 3.1639
C 1.8518 -2.6238 -0.5144
H 2.7762 -1.7050 2.5144
C 2.9370 -4.3301 -3.5187
C 0.7295 -2.0082 0.0031
C -0.5927 -1.7372 -0.6005
O -1.1413 -0.1948 2.7129